## Reaction enthalpies from bond strengths, computed (isolated molecules, 298.15 K, bond dissociation enthalpies in kcal/mol, ±0.6 kcal/mol)

NCC1CCC([N+](=O)[O-])C(c2ccccc2)C1 + CCl (chloromethane) -> C (methane) + NCC1CC(c2ccccc2)C([N+](=O)[O-])CC1Cl: ΔH -6.8 kcal/mol
  broken: H-C in NCC1CCC([N+](=O)[O-])C(c2ccccc2)C1 99.3, C-Cl in CCl (chloromethane) 83.6
  formed: H-C in C (methane) 104.7, C-Cl in NCC1CC(c2ccccc2)C([N+](=O)[O-])CC1Cl 85.0

CC(=O)NC(C)CCC#N + BrBr (bromine) -> CC(=O)NC(C)Br + N#CCCBr: ΔH -3.6 kcal/mol
  broken: C-C in CC(=O)NC(C)CCC#N 86.3, Br-Br in BrBr (bromine) 46.0
  formed: C-Br in CC(=O)NC(C)Br 65.7, C-Br in N#CCCBr 70.2

O=C(O)CC=C=COc1ccccc1 + S (hydrogen sulfide) -> O=C(O)CS + C=C=COc1ccccc1: ΔH 8.3 kcal/mol
  broken: C-C in O=C(O)CC=C=COc1ccccc1 73.3, S-H in S (hydrogen sulfide) 90.9
  formed: C-S in O=C(O)CS 68.7, C-H in C=C=COc1ccccc1 87.2